Enthalpies of homolysis of COP(=O)(CC(=O)NCS)OC (computed, isolated molecules, 298.15 K, ±0.5 kcal/mol):

| bond | radicals formed | enthalpy of homolysis (kcal/mol) |
| --- | --- | --- |
| C-O | methyl radical ([CH3]) + COP([O])(=O)CC(=O)NCS | 91.2 |
| O-P | methoxy radical (C[O]) + CO[P](=O)CC(=O)NCS | 109.6 |
| C-P | CO[P](=O)OC + [CH2]C(=O)NCS | 89.3 |
| C-C | [CH2]P(=O)(OC)OC + O=[C]NCS | 90.5 |
| C-N | COP(=O)(C[C]=O)OC + [NH]CS | 99.8 |
| C-N | COP(=O)(CC([NH])=O)OC + [CH2]S | 91.2 |
| C-S | [CH2]NC(=O)CP(=O)(OC)OC + sulfanyl radical ([SH]) | 66.9 |
| C-H | [CH2]OP(=O)(CC(=O)NCS)OC + hydrogen atom ([H]) | 99.5 |
| C-H | COP(=O)([CH]C(=O)NCS)OC + hydrogen atom ([H]) | 97.6 |
| N-H | COP(=O)(CC(=O)[N]CS)OC + hydrogen atom ([H]) | 110.7 |
| C-H | COP(=O)(CC(=O)N[CH]S)OC + hydrogen atom ([H]) | 92.2 |
| S-H | COP(=O)(CC(=O)NC[S])OC + hydrogen atom ([H]) | 87.2 |